# Reaction thermochemistry (computed, gas phase, 298.15 K, ±2 kJ/mol)

| reaction | type | reaction enthalpy (kJ/mol) | Gibbs energy of reaction (kJ/mol) |
| --- | --- | --- | --- |
| CC(Cl)C(N)=O + ClCl ⇌ CC(Cl)(Cl)C(N)=O + Cl | chlorination of a saturated carbon | -106 | -103 |
| CC(Cl)C(N)=O + ClCl ⇌ NC(=O)C(Cl)CCl + Cl | chlorination of a saturated carbon | -110 | -107 |
| C#CCCCC#C + ClCl ⇌ C#CCC(Cl)CC#C + Cl | chlorination of a saturated carbon | -124 | -123 |
| C#CCCCC#C + [H][H] ⇌ C#CCCCC=C | hydrogenation of the C#C bond to C=C | -167 | -132 |
| C=CC=CCCC#N + ClCl ⇌ C=CC=CCC(Cl)C#N + Cl | chlorination of a saturated carbon | -101 | -99 |
| C=CC=CCCC#N + C ⇌ C=CC + C=CCCC#N | exchange of groups with methane | 36 | 27 |
| CNc1nc(F)c(F)s1 + ClCl ⇌ Fc1nc(NCCl)sc1F + Cl | chlorination of a saturated carbon | -125 | -122 |
| CC1CCC(=O)CC1 + ClCl ⇌ CC1CCC(=O)CC1Cl + Cl | chlorination of a saturated carbon | -129 | -127 |
| CC1CCC(=O)CC1 + CO ⇌ COC1(O)CCC(C)CC1 | addition of methanol to the carbonyl group | -45 | 12 |